# Conformers of COc1ccc2nccnc2c1C(=O)O, calculated (gas phase, atoms numbered as in the SMILES, hydrogens last, ±0.4 kJ/mol)

| conformer | shape | energy above the lowest (kJ/mol) |
| --- | --- | --- |
| 1 | C1-O2-C3-C4 145°; C11-C12-C13-O14 151°; C12-C13-O15-H23 13°; hydrogen bond O15-H···N10 1.72 Å | 0.00 |
| 2 | C1-O2-C3-C4 -85°; C11-C12-C13-O14 159°; C12-C13-O15-H23 13°; hydrogen bond O15-H···N10 1.73 Å | 4.54 |
| 3 | C1-O2-C3-C4 2°; C11-C12-C13-O14 -92°; C12-C13-O15-H23 -179° | 5.07 |
| 4 | C1-O2-C3-C4 -84°; C11-C12-C13-O14 112°; C12-C13-O15-H23 179° | 9.26 |